# Calculated electron affinities of radicals (isolated molecules, 298.15 K, ±2 kJ/mol)

radical	anion	electron affinity (kJ/mol)
[C]#CN=CC=CCC	[C-]#CN=CC=CCC	260
[O]Cc1cc2cccc(C3CC3)c2[nH]1	[O-]Cc1cc2cccc(C3CC3)c2[nH]1	250
OCC1=Cc2cccc(C3CC3)c2[N]1	OCc1cc2cccc(C3CC3)c2[n-]1	266